Calculated reaction energies (gas phase, 298.15 K, ±2 to 5 kJ/mol):

reaction: type | heat of reaction (kJ/mol) | ΔG (kJ/mol)
- COCCCC1CC1 + C (methane) -> CCC1CC1 (ethylcyclopropane) + CCOC: exchange of groups with methane | 12 | 2
- COCCCC1CC1 + [H][H] (hydrogen) -> COCCCC(C)C: opening of the three-membered ring with hydrogen | -155 | -123
- NNC#Cc1cc(Br)c2cnc(C(F)(F)F)c(F)c2c1 + Cl (hydrogen chloride) -> NNC#Cc1cc(Cl)c2cnc(C(F)(F)F)c(F)c2c1 + Br (hydrogen bromide): exchange of bromine for chlorine | 5 | 4
- NNC#Cc1cc(Br)c2cnc(C(F)(F)F)c(F)c2c1 + ClCl (chlorine) -> NNC#Cc1cc(Br)c2c(Cl)nc(C(F)(F)F)c(F)c2c1 + Cl (hydrogen chloride): chlorination of the aromatic ring | -84 | -81
- CN(C[N+](=O)[O-])C1CCC(C=O)CCC1[Si](C)(C)C + CO (methanol) -> COC(O)C1CCC(N(C)C[N+](=O)[O-])C([Si](C)(C)C)CC1: addition of methanol to the carbonyl group | -45 | 7
- CN(C[N+](=O)[O-])C1CCC(C=O)CCC1[Si](C)(C)C + OO (hydrogen peroxide) -> CN(C[N+](=O)[O-])C1CCC(C(=O)O)CCC1[Si](C)(C)C + O (water): oxidation of the C(=O)-H group with hydrogen peroxide | -369 | -364
- O=S(=O)(CO)NCBr + Cl (hydrogen chloride) -> O=S(=O)(CO)NCCl + Br (hydrogen bromide): exchange of bromine for chlorine | 8 | 7
- O=S(=O)(CO)NCBr -> O=CS(=O)(=O)NCBr + [H][H] (hydrogen): loss of hydrogen from the alcohol | 118 | 78
- CNc1ccc(NC(C)=O)cc1C#N + O (water) -> CNc1ccc(NC(C)=O)cc1C(N)=O: addition of water to the C≡N bond | -82 | -33
- CNc1ccc(NC(C)=O)cc1C#N + ClCl (chlorine) -> CNc1ccc(NC(=O)CCl)cc1C#N + Cl (hydrogen chloride): chlorination of a saturated carbon | -113 | -108
- CN=CCc1ccc(OC)cc1 + O[N+](=O)[O-] (nitric acid) -> CN=CCc1ccc(OC)c([N+](=O)[O-])c1 + O (water): nitration of the aromatic ring with nitric acid | -105 | -99
- CN=CCc1ccc(OC)cc1 + ClCl (chlorine) -> CN=CCc1ccc(OC)c(Cl)c1 + Cl (hydrogen chloride): chlorination of the aromatic ring | -116 | -113
- OCc1ncc(C(F)(F)F)cn1 + ClCl (chlorine) -> OCc1ncc(C(F)(F)F)c(Cl)n1 + Cl (hydrogen chloride): chlorination of the aromatic ring | -118 | -115
- OCc1ncc(C(F)(F)F)cn1 + C (methane) -> CO (methanol) + Cc1ncc(C(F)(F)F)cn1: exchange of groups with methane | 23 | 12
- O=C(CB(O)O)OO + C (methane) -> CB(O)O + CC(=O)OO (peracetic acid): exchange of groups with methane | 9 | -6
- O=C(CB(O)O)OO + ClCl (chlorine) -> O=C(OO)C(Cl)B(O)O + Cl (hydrogen chloride): chlorination of a saturated carbon | -93 | -92
- C#CCC#CCCc1ccccc1 + [H][H] (hydrogen) -> C#CCC=CCCc1ccccc1: hydrogenation of the C#C bond to C=C | -172 | -134
- C#CCC#CCCc1ccccc1 + ClCl (chlorine) -> C#CCC#CCC(Cl)c1ccccc1 + Cl (hydrogen chloride): chlorination of a saturated carbon | -123 | -120
- NC(C(=O)NCBr)c1ccccc1 + ClCl (chlorine) -> NC(C(=O)NCBr)c1ccc(Cl)cc1 + Cl (hydrogen chloride): chlorination of the aromatic ring | -122 | -119
- NC(C(=O)NCBr)c1ccccc1 + ClCl (chlorine) -> NC(C(=O)NC(Cl)Br)c1ccccc1 + Cl (hydrogen chloride): chlorination of a saturated carbon | -106 | -103
- C[N+]([O-])=Cc1ccc(Cl)cc1 + ClCl (chlorine) -> [O-][N+](=Cc1ccc(Cl)cc1)CCl + Cl (hydrogen chloride): chlorination of a saturated carbon | -101 | -98
- C[N+]([O-])=Cc1ccc(Cl)cc1 + C (methane) -> C=[N+](C)[O-] + Cc1ccc(Cl)cc1: exchange of groups with methane | 43 | 32